**Computed conformers (gas phase, atoms numbered as in the SMILES, hydrogens last, from a machine-learned potential, ±0.4 kJ/mol)**

COC(=O)[C@@H]1c2cnnc([P@@](C)[C@@H](Cl)P(C)C)c2[C@H]1[N+](=O)[O-]

conformer: shape | relative energy (kJ/mol)
- 1: C1-O2-C3-O4 1°; O2-C3-C5-C6 -55°; N9-C10-P11-C12 104°; C10-P11-C13-Cl14 59°; P11-C13-P15-C16 -75° | 0.00
- 2: C1-O2-C3-O4 -1°; O2-C3-C5-C6 145°; N9-C10-P11-C12 -25°; C10-P11-C13-Cl14 58°; P11-C13-P15-C16 -178° | 0.71
- 3: C1-O2-C3-O4 -1°; O2-C3-C5-C6 144°; N9-C10-P11-C12 103°; C10-P11-C13-Cl14 59°; P11-C13-P15-C16 -76° | 2.08
- 4: C1-O2-C3-O4 -1°; O2-C3-C5-C6 128°; N9-C10-P11-C12 61°; C10-P11-C13-Cl14 74°; P11-C13-P15-C16 -70° | 3.08

COC(=O)[C@@H]1c2cnnc([P@](C)[C@@H](Cl)P(C)C)c2[C@@H]1[N+](=O)[O-]

- 1: C1-O2-C3-O4 5°; O2-C3-C5-C6 157°; N9-C10-P11-C12 -176°; C10-P11-C13-Cl14 54°; P11-C13-P15-C16 171° | 0.00
- 2: C1-O2-C3-O4 6°; O2-C3-C5-C6 161°; N9-C10-P11-C12 -25°; C10-P11-C13-Cl14 44°; P11-C13-P15-C16 168° | 2.09
- 3: C1-O2-C3-O4 -3°; O2-C3-C5-C6 -20°; N9-C10-P11-C12 -9°; C10-P11-C13-Cl14 56°; P11-C13-P15-C16 171° | 2.15
- 4: C1-O2-C3-O4 -5°; O2-C3-C5-C6 47°; N9-C10-P11-C12 9°; C10-P11-C13-Cl14 58°; P11-C13-P15-C16 72° | 3.33
- 5: C1-O2-C3-O4 -3°; O2-C3-C5-C6 -22°; N9-C10-P11-C12 155°; C10-P11-C13-Cl14 59°; P11-C13-P15-C16 -81° | 4.31

COC(=O)[C@@H]1c2cnnc([P@](C)[C@@H](Cl)P(C)C)c2[C@H]1[N+](=O)[O-]

- 1: C1-O2-C3-O4 -1°; O2-C3-C5-C6 146°; N9-C10-P11-C12 -39°; C10-P11-C13-Cl14 51°; P11-C13-P15-C16 70° | 0.00
- 2: C1-O2-C3-O4 -1°; O2-C3-C5-C6 151°; N9-C10-P11-C12 15°; C10-P11-C13-Cl14 165°; P11-C13-P15-C16 -72° | 1.44
- 3: C1-O2-C3-O4 -1°; O2-C3-C5-C6 124°; N9-C10-P11-C12 31°; C10-P11-C13-Cl14 163°; P11-C13-P15-C16 -77° | 6.69
- 4: C1-O2-C3-O4 -1°; O2-C3-C5-C6 147°; N9-C10-P11-C12 155°; C10-P11-C13-Cl14 58°; P11-C13-P15-C16 172° | 8.77

COC(=O)[C@@H]1c2cnnc([P@](C)[C@H](Cl)P(C)C)c2[C@@H]1[N+](=O)[O-]

- 1: C1-O2-C3-O4 5°; O2-C3-C5-C6 156°; N9-C10-P11-C12 -91°; C10-P11-C13-Cl14 -64°; P11-C13-P15-C16 177° | 0.00
- 2: C1-O2-C3-O4 6°; O2-C3-C5-C6 159°; N9-C10-P11-C12 36°; C10-P11-C13-Cl14 -62°; P11-C13-P15-C16 178° | 0.77
- 3: C1-O2-C3-O4 5°; O2-C3-C5-C6 157°; N9-C10-P11-C12 -162°; C10-P11-C13-Cl14 62°; P11-C13-P15-C16 -157° | 1.89
- 4: C1-O2-C3-O4 -2°; O2-C3-C5-C6 -22°; N9-C10-P11-C12 -163°; C10-P11-C13-Cl14 61°; P11-C13-P15-C16 -157° | 4.51
- 5: C1-O2-C3-O4 5°; O2-C3-C5-C6 159°; N9-C10-P11-C12 -10°; C10-P11-C13-Cl14 -169°; P11-C13-P15-C16 -70° | 6.13